# Reaction energies, computed (gas phase, 298.15 K, from a machine-learned potential, ±0.7 kcal/mol)

reaction	heat of reaction (kcal/mol)	Gibbs energy of reaction (kcal/mol)
CSC1CC(=O)OC1=O + chlorine, ClCl ⇌ O=C1CC(SCCl)C(=O)O1 + hydrogen chloride, Cl	-26.6	-25.8
CSC1CC(=O)OC1=O + hydrogen peroxide, OO ⇌ CS(=O)C1CC(=O)OC1=O + water, O	-50.9	-49.4
CC(=O)Nc1cc(C=O)ccn1 + hydrogen peroxide, OO ⇌ CC(=O)Nc1cc(C(=O)O)ccn1 + water, O	-86.8	-85.3
CC(=O)Nc1cc(C=O)ccn1 + chlorine, ClCl ⇌ CC(=O)Nc1nccc(C=O)c1Cl + hydrogen chloride, Cl	-22.5	-21.2
CC(C)C1CCCC1P(=O)(O)O + chlorine, ClCl ⇌ CC(C)C1CC(Cl)CC1P(=O)(O)O + hydrogen chloride, Cl	-31.5	-31.1
CC(C)C1CCCC1P(=O)(O)O + methane, C ⇌ CC1CCCC1P(=O)(O)O + propane, CCC	3.6	1.1
ON=Cc1nccs1 + nitric acid, O[N+](=O)[O-] ⇌ O=[N+]([O-])c1cnc(C=NO)s1 + water, O	-23.6	-22.3
ON=Cc1nccs1 + chlorine, ClCl ⇌ ON=Cc1ncc(Cl)s1 + hydrogen chloride, Cl	-24.5	-24.1
N#CCC(O)(C#N)CF + water, O ⇌ N#CC(O)(CF)CC(N)=O	-23.6	-11.9
N#CCC(O)(C#N)CF ⇌ N#CCC(C#N)=CF + water, O	8.4	-3.1
CC(=O)COC(=O)COO + methylamine, CN ⇌ CN=C(C)COC(=O)COO + water, O	-2.0	-0.2
CC(=O)COC(=O)COO + methane, C ⇌ CC(=O)COC=O + CCOO	8.6	5.5